**Calculated bonds broken and formed (gas phase, 298.15 K, bond dissociation enthalpies in kJ/mol, ±3 kJ/mol)**

CC(=O)ON1CCC(Cc2ccccc2)CC1 + bromine (BrBr) → CC(=O)OBr + BrN1CCC(Cc2ccccc2)CC1: ΔH 34.8 kJ/mol
  broken: O-N in CC(=O)ON1CCC(Cc2ccccc2)CC1 226.0, Br-Br in bromine (BrBr) 192.5
  formed: O-Br in CC(=O)OBr 177.8, N-Br in BrN1CCC(Cc2ccccc2)CC1 205.9

CS(=O)(=O)c1csc(S(C)(=O)=O)n1 + chlorine (ClCl) → hydrogen chloride (Cl) + CS(=O)(=O)c1nc(S(=O)(=O)CCl)cs1: ΔH -94.7 kJ/mol
  broken: H-C in CS(=O)(=O)c1csc(S(C)(=O)=O)n1 438.8, Cl-Cl in chlorine (ClCl) 242.0
  formed: H-Cl in hydrogen chloride (Cl) 431.1, C-Cl in CS(=O)(=O)c1nc(S(=O)(=O)CCl)cs1 344.4

O=[N+]([O-])C(S)c1ccccc1 + hydrogen chloride (Cl) → chlorobenzene (Clc1ccccc1) + O=[N+]([O-])CS: ΔH 34.5 kJ/mol
  broken: C-C in O=[N+]([O-])C(S)c1ccccc1 375.0, Cl-H in hydrogen chloride (Cl) 431.1
  formed: C-Cl in chlorobenzene (Clc1ccccc1) 405.4, C-H in O=[N+]([O-])CS 366.2